Conformers (computed, isolated molecules, atoms numbered as in the SMILES, hydrogens last, machine-learned potential, ±0.1 kcal/mol)

C1CSCC[C@@H]2CSCN[C@H]2C1

conformer: shape, energy above the lowest (kcal/mol)
1: differs in other angles, 0.00
2: C5 on C6 equatorial; C12 on C11 equatorial, 2.72
3: C5 on C6 equatorial; C12 on C11 equatorial, 2.86
4: differs in other angles, 4.41
5: differs in other angles, 4.44

C1CSCC[C@@H]2N[C@@H]2C1

1: differs in other angles, 0.00
2: differs in other angles, 1.75
3: differs in other angles, 5.10
4: differs in other angles, 5.96
5: differs in other angles, 6.95